Bond strengths, calculated (gas phase, 298.15 K, from a machine-learned potential, ±0.5 kcal/mol)

CCC(C)(C)CC

bond,radicals formed,bond dissociation enthalpy (kcal/mol)
C-H,[CH2]C(C)(CC)CC + [H] (hydrogen atom),101.9
C-H,[CH2]CC(C)(C)CC + [H] (hydrogen atom),100.8
C-H,C[CH]C(C)(C)CC + [H] (hydrogen atom),98.6
C-C,[CH3] (methyl radical) + [CH2]C(C)(C)CC,89.5
C-C,CC[C](C)CC + [CH3] (methyl radical),86.8
C-C,[CH2]C (ethyl radical) + CC[C](C)C,85.1

CCC(C)(C)CC#N

bond,radicals formed,bond dissociation enthalpy (kcal/mol)
C-C,[CH2]C(C)(C)CC + [C]#N,123.3
C-H,[CH2]C(C)(CC)CC#N + [H] (hydrogen atom),102.3
C-H,[CH2]CC(C)(C)CC#N + [H] (hydrogen atom),100.8
C-H,C[CH]C(C)(C)CC#N + [H] (hydrogen atom),99.6
C-H,CCC(C)(C)[CH]C#N + [H] (hydrogen atom),93.6
C-C,[CH3] (methyl radical) + [CH2]C(C)(C)CC#N,89.8
C-C,CC[C](C)CC#N + [CH3] (methyl radical),88.6
C-C,[CH2]C (ethyl radical) + C[C](C)CC#N,87.0
C-C,CC[C](C)C + [CH2]C#N,81.9

CCC(C)(C)CC(=O)O

bond,radicals formed,bond dissociation enthalpy (kcal/mol)
C-O,CCC(C)(C)C[C]=O + [OH] (hydroxyl radical),108.6
O-H,CCC(C)(C)CC([O])=O + [H] (hydrogen atom),108.5
C-H,[CH2]C(C)(CC)CC(=O)O + [H] (hydrogen atom),102.2
C-H,[CH2]CC(C)(C)CC(=O)O + [H] (hydrogen atom),100.6
C-H,C[CH]C(C)(C)CC(=O)O + [H] (hydrogen atom),99.0
C-H,CCC(C)(C)[CH]C(=O)O + [H] (hydrogen atom),95.0
C-C,[CH2]C(C)(C)CC + O=[C]O,93.2
C-C,[CH3] (methyl radical) + [CH2]C(C)(C)CC(=O)O,89.7
C-C,CC[C](C)CC(=O)O + [CH3] (methyl radical),86.6
C-C,[CH2]C (ethyl radical) + C[C](C)CC(=O)O,84.6
C-C,CC[C](C)C + [CH2]C(=O)O,82.5